# Computed conformers (gas phase, atoms numbered as in the SMILES, hydrogens last, ±0.1 kcal/mol)

## O=C(N[C@@H]1CSCc2cnccc21)c1ccnnc1

{"conformer": "1", "shape": "O1-C2-N3-C4 4°; C2-N3-C4-C5 -146°; O1-C2-C14-C15 -18°", "delta_e_kcal_per_mol": 0.00}
{"conformer": "2", "shape": "O1-C2-N3-C4 -7°; C2-N3-C4-C5 -79°; O1-C2-C14-C15 19°", "delta_e_kcal_per_mol": 0.54}
{"conformer": "3", "shape": "O1-C2-N3-C4 5°; C2-N3-C4-C5 -145°; O1-C2-C14-C15 161°", "delta_e_kcal_per_mol": 0.56}
{"conformer": "4", "shape": "O1-C2-N3-C4 -8°; C2-N3-C4-C5 -80°; O1-C2-C14-C15 155°", "delta_e_kcal_per_mol": 1.28}

## O=C(N[C@@H]1CSc2ccccc2C1)c1ccccc1

{"conformer": "1", "shape": "O1-C2-N3-C4 5°; C2-N3-C4-C5 -164°; O1-C2-C14-C15 161°", "delta_e_kcal_per_mol": 0.00}
{"conformer": "2", "shape": "O1-C2-N3-C4 5°; C2-N3-C4-C5 -161°; O1-C2-C14-C15 164°", "delta_e_kcal_per_mol": 0.01}
{"conformer": "3", "shape": "O1-C2-N3-C4 6°; C2-N3-C4-C5 -161°; O1-C2-C14-C15 25°", "delta_e_kcal_per_mol": 0.05}

## O=C(N[C@@H]1CSc2ncnc(B(O)O)c2C1)[C@@H]1CCCCNC1

{"conformer": "1", "shape": "O1-C2-N3-C4 4°; C2-N3-C4-C5 -158°; N10-C11-B12-O13 176°; C11-B12-O13-H29 -179°; C11-B12-O14-H30 1°; hydrogen bond O14-H···N10 2.11 Å", "delta_e_kcal_per_mol": 0.00}
{"conformer": "2", "shape": "O1-C2-N3-C4 -9°; C2-N3-C4-C5 -66°; N10-C11-B12-O13 179°; C11-B12-O13-H29 -179°; C11-B12-O14-H30 0°; hydrogen bond O14-H···N10 2.10 Å", "delta_e_kcal_per_mol": 0.01}
{"conformer": "3", "shape": "O1-C2-N3-C4 3°; C2-N3-C4-C5 -156°; N10-C11-B12-O13 176°; C11-B12-O13-H29 -179°; C11-B12-O14-H30 1°; hydrogen bond O14-H···N10 2.11 Å", "delta_e_kcal_per_mol": 0.07}
{"conformer": "4", "shape": "O1-C2-N3-C4 7°; C2-N3-C4-C5 -156°; N10-C11-B12-O13 3°; C11-B12-O13-H29 0°; C11-B12-O14-H30 -180°; hydrogen bond O13-H···N10 2.11 Å", "delta_e_kcal_per_mol": 1.70}
{"conformer": "5", "shape": "O1-C2-N3-C4 -1°; C2-N3-C4-C5 -72°; N10-C11-B12-O13 0°; C11-B12-O13-H29 0°; C11-B12-O14-H30 -179°; hydrogen bond O13-H···N10 2.13 Å", "delta_e_kcal_per_mol": 4.55}

## O=C(N[C@@H]1CSc2ncnc(B(O)O)c2C1)[C@H]1CCCCNC1

{"conformer": "1", "shape": "O1-C2-N3-C4 0°; C2-N3-C4-C5 -169°; N10-C11-B12-O13 -25°; C11-B12-O13-H29 6°; C11-B12-O14-H30 -7°; hydrogen bond N3-H···N22 1.95 Å; hydrogen bond O13-H···N10 2.23 Å; hydrogen bond O14-H···O1 1.92 Å", "delta_e_kcal_per_mol": 0.00}
{"conformer": "2", "shape": "O1-C2-N3-C4 -2°; C2-N3-C4-C5 -72°; N10-C11-B12-O13 -180°; C11-B12-O13-H29 -179°; C11-B12-O14-H30 0°; hydrogen bond O14-H···N10 2.13 Å", "delta_e_kcal_per_mol": 2.40}
{"conformer": "3", "shape": "O1-C2-N3-C4 8°; C2-N3-C4-C5 -159°; N10-C11-B12-O13 3°; C11-B12-O13-H29 0°; C11-B12-O14-H30 179°; hydrogen bond O13-H···N10 2.11 Å", "delta_e_kcal_per_mol": 2.41}
{"conformer": "4", "shape": "O1-C2-N3-C4 -1°; C2-N3-C4-C5 -73°; N10-C11-B12-O13 -177°; C11-B12-O13-H29 179°; C11-B12-O14-H30 0°; hydrogen bond O14-H···N10 2.11 Å", "delta_e_kcal_per_mol": 2.87}
{"conformer": "5", "shape": "O1-C2-N3-C4 3°; C2-N3-C4-C5 -161°; N10-C11-B12-O13 47°; C11-B12-O13-H29 -178°; C11-B12-O14-H30 179°; hydrogen bond N3-H···N22 2.15 Å", "delta_e_kcal_per_mol": 7.01}

## O=C(N[C@@H]1Cc2[nH]cnc2N1)[C@@H]1CCCSCC1

{"conformer": "1", "shape": "O1-C2-N3-C4 4°; C2-N3-C4-C5 -73°; O1-C2-C12-C13 71°", "delta_e_kcal_per_mol": 0.00}
{"conformer": "2", "shape": "O1-C2-N3-C4 11°; C2-N3-C4-C5 179°; O1-C2-C12-C13 31°", "delta_e_kcal_per_mol": 0.62}
{"conformer": "3", "shape": "O1-C2-N3-C4 3°; C2-N3-C4-C5 -71°; O1-C2-C12-C13 -146°", "delta_e_kcal_per_mol": 1.38}
{"conformer": "4", "shape": "O1-C2-N3-C4 3°; C2-N3-C4-C5 -72°; O1-C2-C12-C13 77°", "delta_e_kcal_per_mol": 1.52}
{"conformer": "5", "shape": "O1-C2-N3-C4 4°; C2-N3-C4-C5 -72°; O1-C2-C12-C13 -148°", "delta_e_kcal_per_mol": 2.31}

## O=C(N[C@@H]1Cc2[nH]cnc2N1)[C@H]1CCCSCC1

{"conformer": "1", "shape": "O1-C2-N3-C4 5°; C2-N3-C4-C5 -74°; O1-C2-C12-C13 -73°", "delta_e_kcal_per_mol": 0.00}
{"conformer": "2", "shape": "O1-C2-N3-C4 -1°; C2-N3-C4-C5 -70°; O1-C2-C12-C13 122°", "delta_e_kcal_per_mol": 1.57}
{"conformer": "3", "shape": "O1-C2-N3-C4 3°; C2-N3-C4-C5 -72°; O1-C2-C12-C13 -55°", "delta_e_kcal_per_mol": 2.27}
{"conformer": "4", "shape": "O1-C2-N3-C4 -5°; C2-N3-C4-C5 -86°; O1-C2-C12-C13 141°", "delta_e_kcal_per_mol": 2.34}
{"conformer": "5", "shape": "O1-C2-N3-C4 5°; C2-N3-C4-C5 -73°; O1-C2-C12-C13 -21°", "delta_e_kcal_per_mol": 2.58}